Computed geometry and vibrations (isolated molecules, Å, at the energy minimum)

O=S(=O)(c1ccoc1C(F)(F)F)[C@@H]1C[C@@H]2NCC[C@]2(/C=N\O)C1, C13H15F3N2O4S

38
O=S(=O)(c1ccoc1C(F)(F)F)[C@@H]1C[C@@H]2NCC[C@]2(/C=N\O)C1
O 2.687 -0.747 -1.426
S 1.863 -1.069 -0.301
O 1.484 -2.427 -0.043
C 2.674 -0.514 1.155
C 2.635 -1.192 2.414
C 3.419 -0.466 3.244
O 3.939 0.613 2.598
C 3.476 0.572 1.332
C 3.957 1.664 0.425
F 4.320 2.730 1.137
F 5.006 1.285 -0.300
F 2.993 2.041 -0.416
C 0.401 -0.069 -0.370
C -0.548 -0.277 0.804
C -1.873 0.283 0.280
N -3.054 -0.329 0.898
C -3.841 -0.997 -0.147
C -2.791 -1.375 -1.177
C -1.889 -0.133 -1.223
C -2.532 0.912 -2.092
N -2.139 2.104 -2.325
O -0.947 2.398 -1.639
C -0.422 -0.433 -1.618
H 2.102 -2.100 2.627
H 3.704 -0.570 4.274
H 0.748 0.961 -0.434
H -0.670 -1.343 0.999
H -0.217 0.208 1.721
H -1.880 1.368 0.382
H -3.604 0.355 1.394
H -4.587 -0.329 -0.597
H -4.364 -1.863 0.256
H -2.214 -2.229 -0.821
H -3.211 -1.627 -2.150
H -3.454 0.669 -2.611
H -0.765 3.295 -1.926
H -0.318 -1.496 -1.841
H -0.089 0.130 -2.483

Frequencies (harmonic, cm-1): 19, 22, 35, 42, 65, 99, 109, 117, 139, 141, 164, 197, 202, 224, 245, 261, 283, 305, 326, 345, 378, 395, 409, 416, 449, 474, 510, 530, 543, 559, 564, 584, 597, 616, 637, 664, 713, 726, 762, 780, 794, 806, 837, 866, 888, 890, 903, 906, 919, 945, 957, 987, 996, 1018, 1032, 1062, 1076, 1098, 1104, 1114, 1123, 1156, 1174, 1178, 1185, 1208, 1211, 1225, 1226, 1239, 1248, 1257, 1270, 1292, 1321, 1334, 1338, 1340, 1343, 1357, 1368, 1382, 1387, 1406, 1427, 1452, 1492, 1494, 1508, 1531, 1539, 1633, 1700, 2984, 3057, 3060, 3066, 3077, 3091, 3108, 3112, 3123, 3147, 3154, 3275, 3298, 3574, 3838
Zero-point energy: 180.3 kcal/mol
Entropy at 298.15 K (vibrations below 60 cm^-1 counted as 60): 619.1 J/(mol K)
Rotational constants (GHz): 0.435, 0.158, 0.141

O=C1CC(=O)N(F)C(=O)N1, C4H3FN2O3

13
O=C1CC(=O)N(F)C(=O)N1
O 0.453 0.820 -2.459
C 0.219 0.477 -1.329
C -0.178 -0.932 -0.969
C -0.199 -1.299 0.492
O -0.182 -2.421 0.911
N -0.332 -0.187 1.328
F -0.324 -0.480 2.653
C 0.110 1.120 1.069
O 0.280 1.935 1.928
N 0.291 1.373 -0.278
H 0.481 -1.625 -1.486
H -1.183 -1.099 -1.361
H 0.565 2.319 -0.500

Frequencies (harmonic, cm-1): 58, 72, 130, 218, 331, 359, 388, 442, 473, 514, 604, 627, 664, 672, 739, 783, 930, 955, 1093, 1174, 1209, 1242, 1308, 1363, 1421, 1426, 1448, 1800, 1814, 1851, 3073, 3143, 3604
Zero-point energy: 51.4 kcal/mol
Entropy at 298.15 K (vibrations below 60 cm^-1 counted as 60): 384.3 J/(mol K)
Rotational constants (GHz): 2.001, 1.343, 0.813

COC(=O)[C@@H]1CO[C@@H](O)C1, C6H10O4

20
COC(=O)[C@@H]1CO[C@@H](O)C1
C -3.451 0.210 -0.260
O -2.080 0.527 -0.523
C -1.217 0.095 0.413
O -1.558 -0.497 1.404
C 0.197 0.420 0.011
C 0.676 -0.528 -1.120
O 1.831 -1.197 -0.618
C 2.395 -0.384 0.377
O 3.116 0.692 -0.178
C 1.215 0.194 1.127
H -3.774 0.676 0.668
H -3.582 -0.866 -0.182
H -4.008 0.606 -1.101
H 0.217 1.445 -0.350
H -0.056 -1.291 -1.376
H 0.927 0.039 -2.015
H 3.045 -1.026 0.969
H 3.803 0.320 -0.737
H 0.829 -0.540 1.831
H 1.476 1.104 1.658

Frequencies (harmonic, cm-1): 16, 33, 112, 148, 161, 198, 269, 311, 356, 384, 450, 525, 607, 731, 762, 817, 860, 911, 953, 959, 972, 1029, 1051, 1102, 1117, 1132, 1186, 1204, 1217, 1234, 1237, 1259, 1305, 1325, 1363, 1398, 1407, 1443, 1480, 1496, 1497, 1509, 1528, 1798, 3065, 3066, 3087, 3098, 3108, 3122, 3148, 3156, 3181, 3835
Zero-point energy: 104.0 kcal/mol
Entropy at 298.15 K (vibrations below 60 cm^-1 counted as 60): 414.4 J/(mol K)
Rotational constants (GHz): 3.473, 0.728, 0.689

C#C[C@@]12C[C@@H](B(O)O)[C@@H](C(F)F)[C@H]1NC[C@@H]2C=O, C11H14BF2NO3

32
C#C[C@@]12C[C@@H](B(O)O)[C@@H](C(F)F)[C@H]1NC[C@@H]2C=O
C 1.618 -0.698 2.098
C 0.776 -0.735 1.232
C -0.261 -0.856 0.203
C -1.452 0.052 0.520
C -0.987 1.471 0.021
B -0.733 2.489 1.216
O -1.324 3.710 1.143
O -0.009 2.189 2.334
C 0.228 1.241 -0.956
C 1.546 1.804 -0.476
F 2.515 1.540 -1.396
F 1.437 3.159 -0.393
C 0.188 -0.270 -1.145
N 1.254 -1.116 -1.633
C 0.762 -2.469 -1.290
C -0.344 -2.356 -0.171
C -1.698 -2.734 -0.709
O -2.430 -3.535 -0.182
H 2.362 -0.663 2.857
H -1.727 0.042 1.573
H -2.323 -0.275 -0.047
H -1.794 1.906 -0.568
H -1.114 4.251 1.907
H 0.352 1.298 2.340
H 0.048 1.750 -1.903
H 1.897 1.442 0.486
H -0.667 -0.443 -1.810
H 2.109 -0.923 -1.125
H 1.585 -3.103 -0.968
H 0.327 -2.923 -2.182
H -0.141 -3.001 0.680
H -2.001 -2.243 -1.654

Frequencies (harmonic, cm-1): 44, 58, 69, 79, 86, 110, 115, 129, 152, 173, 190, 250, 266, 294, 321, 331, 360, 383, 420, 430, 488, 507, 536, 567, 576, 616, 642, 657, 670, 675, 699, 715, 735, 782, 804, 833, 872, 903, 938, 959, 979, 1006, 1017, 1026, 1041, 1056, 1078, 1098, 1106, 1125, 1140, 1161, 1177, 1186, 1228, 1244, 1257, 1265, 1276, 1306, 1312, 1322, 1336, 1360, 1361, 1385, 1395, 1405, 1430, 1448, 1467, 1480, 1505, 1510, 1776, 2151, 2907, 3000, 3045, 3061, 3077, 3090, 3113, 3115, 3129, 3149, 3447, 3522, 3798, 3850
Zero-point energy: 157.5 kcal/mol
Entropy at 298.15 K (vibrations below 60 cm^-1 counted as 60): 553.8 J/(mol K)
Rotational constants (GHz): 0.650, 0.333, 0.278

C#C[C@@]12C[C@@H](B(O)O)[C@H](C(F)F)[C@@H]1NC[C@H]2C=O, C11H14BF2NO3

32
C#C[C@@]12C[C@@H](B(O)O)[C@H](C(F)F)[C@@H]1NC[C@H]2C=O
C -0.110 -2.747 1.598
C -0.472 -1.757 1.010
C -0.865 -0.540 0.305
C -0.498 0.714 1.130
C 0.956 1.067 0.740
B 2.025 0.879 1.893
O 3.369 0.884 1.666
O 1.594 0.721 3.175
C 1.273 0.222 -0.526
C 1.947 1.024 -1.600
F 2.171 0.259 -2.701
F 3.184 1.445 -1.166
C -0.067 -0.349 -0.994
N -0.874 0.619 -1.744
C -2.277 0.552 -1.290
C -2.325 -0.515 -0.198
C -2.712 -1.875 -0.735
O -2.824 -2.127 -1.911
H 0.203 -3.619 2.116
H -0.605 0.524 2.195
H -1.172 1.525 0.859
H 0.990 2.126 0.461
H 3.598 1.032 0.745
H 2.332 0.637 3.783
H 1.937 -0.614 -0.289
H 1.385 1.904 -1.901
H 0.063 -1.291 -1.533
H -0.817 0.421 -2.732
H -2.944 0.288 -2.109
H -2.586 1.518 -0.891
H -3.005 -0.267 0.620
H -2.872 -2.657 0.025

Frequencies (harmonic, cm-1): 31, 50, 54, 71, 77, 82, 121, 144, 147, 164, 201, 225, 277, 302, 312, 316, 369, 412, 436, 486, 497, 507, 546, 568, 573, 598, 638, 648, 662, 666, 684, 696, 746, 790, 800, 861, 882, 916, 946, 971, 990, 1013, 1031, 1036, 1055, 1070, 1079, 1087, 1093, 1112, 1126, 1151, 1161, 1171, 1212, 1229, 1260, 1262, 1281, 1309, 1313, 1326, 1343, 1362, 1366, 1393, 1396, 1405, 1418, 1427, 1442, 1451, 1504, 1522, 1772, 2169, 2965, 3012, 3044, 3050, 3056, 3064, 3075, 3107, 3132, 3134, 3460, 3568, 3838, 3850
Zero-point energy: 157.5 kcal/mol
Entropy at 298.15 K (vibrations below 60 cm^-1 counted as 60): 558.0 J/(mol K)
Rotational constants (GHz): 0.595, 0.345, 0.263